Reaction enthalpies from bond strengths (calculated, isolated molecules, 298.15 K, bond dissociation enthalpies in kcal/mol, machine-learned potential, ±0.5 kcal/mol)

CCNC(=O)CC + chloromethane, CCl → ethane, CC + CCC(=O)NCCl: ΔH -1.1 kcal/mol
  broken: C-C in CCNC(=O)CC 83.6, C-Cl in chloromethane, CCl 83.6
  formed: C-C in ethane, CC 90.0, C-Cl in CCC(=O)NCCl 78.3

CCNC(=O)CC(C)(C)C + hydrogen, [H][H] → isobutane, CC(C)C + CCNC(C)=O: ΔH -7.8 kcal/mol
  broken: C-C in CCNC(=O)CC(C)(C)C 83.4, H-H in hydrogen, [H][H] 104.1
  formed: C-H in isobutane, CC(C)C 96.8, C-H in CCNC(C)=O 98.5

CCNC(=O)CC(C)=O + hydrogen sulfide, S → methanethiol, CS + CCNC(=O)CC=O: ΔH 12.4 kcal/mol
  broken: C-C in CCNC(=O)CC(C)=O 86.0, S-H in hydrogen sulfide, S 90.9
  formed: C-S in methanethiol, CS 74.4, C-H in CCNC(=O)CC=O 90.1